Enthalpies of isomers of C12H18N6O, calculated (isolated molecules, 298.15 K, from a machine-learned potential, ±1.2 kJ/mol)

| isomer | ΔH relative to the lowest isomer listed (kJ/mol) |
| --- | --- |
| O=C(Nc1cncnn1)N[C@@H]1C[C@H]2CCNC[C@H]2C1 | 0.0 |
| O=C(Nc1cncnn1)N[C@@H]1C[C@@H]2CCNC[C@H]2C1 | 1.8 |
| O=C(Nc1cncnn1)N[C@@H]1C[C@H]2CCNC[C@@H]2C1 | 4.0 |
| O=C(Nc1cncnn1)N[C@H]1C[C@H]2CCNC[C@H]2C1 | 12.8 |